## Calculated geometry of O=C(CCO)C(=O)Oc1ccccc1, C10H10O4 (gas phase, Å, at the energy minimum)

Rotational constants (GHz): 2.466, 0.281, 0.266

24
O=C(CCO)C(=O)Oc1ccccc1 C10H10O4
O 1.561 0.204 2.071
C 1.577 -0.492 1.085
C 2.646 -1.501 0.781
C 3.664 -1.601 1.902
O 4.385 -0.398 2.075
C 0.462 -0.385 0.030
O 0.439 -1.079 -0.949
O -0.429 0.553 0.369
C -1.525 0.780 -0.468
C -1.372 1.024 -1.824
C -2.505 1.319 -2.575
C -3.758 1.372 -1.975
C -3.885 1.131 -0.611
C -2.762 0.832 0.152
H 2.166 -2.462 0.582
H 3.128 -1.209 -0.155
H 4.396 -2.367 1.659
H 3.165 -1.893 2.829
H 3.764 0.245 2.428
H -0.398 0.979 -2.283
H -2.402 1.511 -3.633
H -4.632 1.604 -2.567
H -4.854 1.178 -0.138
H -2.830 0.650 1.214